Calculated enthalpies of homolysis (gas phase, 298.15 K, some bonds left out, machine-learned potential, ±0.02 eV)

[SiH3]c1cc(S)on1:

bond  radicals formed           enthalpy of homolysis (eV)
S-H   [SiH3]c1cc([S])on1 + [H]  3.408
Si-H  [SiH2]c1cc(S)on1 + [H]    3.941
C-S   [SiH3]c1c[c]on1 + [SH]    4.012

O=Cc1cc(Br)cc(C(=O)O)n1:

bond  radicals formed                  enthalpy of homolysis (eV)
C-Br  O=Cc1c[c]cc(C(=O)O)n1 + [Br]     3.500
C-H   O=[C]c1cc(Br)cc(C(=O)O)n1 + [H]  4.050
C-C   [CH]=O + O=C(O)c1cc(Br)c[c]n1    4.078
C-C   O=Cc1cc(Br)c[c]n1 + O=[C]O       4.392
C-O   O=[C]c1cc(Br)cc(C=O)n1 + [OH]    4.861
O-H   [O]C(=O)c1cc(Br)cc(C=O)n1 + [H]  4.881
C-H   O=Cc1[c]c(Br)cc(C(=O)O)n1 + [H]  5.090
C-H   O=Cc1cc(Br)[c]c(C(=O)O)n1 + [H]  5.096

CS(=O)(=O)N1CCC(c2ccccc2)CC1=O:

bond  radicals formed                           enthalpy of homolysis (eV)
N-S   C[S](=O)=O + O=C1CC(c2ccccc2)CC[N]1       3.266
C-S   [CH3] + O=C1CC(c2ccccc2)CCN1[S](=O)=O     3.310
C-H   CS(=O)(=O)N1CC[C](c2ccccc2)CC1=O + [H]    3.841
C-H   CS(=O)(=O)N1CCC(c2ccccc2)[CH]C1=O + [H]   4.030
C-H   CS(=O)(=O)N1[CH]CC(c2ccccc2)CC1=O + [H]   4.086
C-H   CS(=O)(=O)N1C[CH]C(c2ccccc2)CC1=O + [H]   4.360
C-C   CS(=O)(=O)N1CC[CH]CC1=O + [c]1ccccc1      4.376
C-H   [CH2]S(=O)(=O)N1CCC(c2ccccc2)CC1=O + [H]  4.514
C-H   CS(=O)(=O)N1CCC(c2[c]cccc2)CC1=O + [H]    4.871
C-H   CS(=O)(=O)N1CCC(c2c[c]ccc2)CC1=O + [H]    4.885
C-H   CS(=O)(=O)N1CCC(c2cc[c]cc2)CC1=O + [H]    4.905

C=CC(O)C(O)CCC(C)=O:

bond  radicals formed                 enthalpy of homolysis (eV)
C-C   C=C[CH]O + CC(=O)CC[CH]O        2.945
C-H   C=C[C](O)C(O)CCC(C)=O + [H]     3.452
C-O   C=C[CH]C(O)CCC(C)=O + [OH]      3.674
C-C   C=CC(O)C(O)CC[C]=O + [CH3]      3.702
C-C   [CH2]CC(O)C(O)C=C + C[C]=O      3.711
C-C   [CH2]C(O)C(O)C=C + [CH2]C(C)=O  3.755
C-C   C=CC(O)[CH]O + [CH2]CC(C)=O     3.844
C-H   C=CC(O)C(O)C[CH]C(C)=O + [H]    3.923
C-H   C=CC(O)[C](O)CCC(C)=O + [H]     4.042
C-C   [CH]=C + CC(=O)CCC(O)[CH]O      4.189
C-H   [CH2]C(=O)CCC(O)C(O)C=C + [H]   4.197
C-H   C=CC(O)C(O)[CH]CC(C)=O + [H]    4.275
C-O   C=CC(O)[CH]CCC(C)=O + [OH]      4.307
O-H   C=CC(O)C([O])CCC(C)=O + [H]     4.621
O-H   C=CC([O])C(O)CCC(C)=O + [H]     4.693
C-H   C=[C]C(O)C(O)CCC(C)=O + [H]     4.747
C-H   [CH]=CC(O)C(O)CCC(C)=O + [H]    4.811

CS(=O)(=O)c1cccnc1C1CC1:

bond  radicals formed                    enthalpy of homolysis (eV)
C-S   [CH3] + O=[S](=O)c1cccnc1C1CC1     3.144
C-S   C[S](=O)=O + [c]1cccnc1C1CC1       3.520
C-H   CS(=O)(=O)c1cccnc1[C]1CC1 + [H]    4.382
C-H   [CH2]S(=O)(=O)c1cccnc1C1CC1 + [H]  4.533
C-H   CS(=O)(=O)c1cc[c]nc1C1CC1 + [H]    4.648
C-H   CS(=O)(=O)c1cccnc1C1[CH]C1 + [H]   4.716
C-C   CS(=O)(=O)c1[c]nccc1 + [CH]1CC1    4.832
C-H   CS(=O)(=O)c1c[c]cnc1C1CC1 + [H]    4.957
C-H   CS(=O)(=O)c1[c]ccnc1C1CC1 + [H]    4.960

COc1cc(C(C)(C)C)cc(C(C)(C)C)c1:

bond  radicals formed                           enthalpy of homolysis (eV)
C-O   [CH3] + CC(C)(C)c1cc([O])cc(C(C)(C)C)c1   2.760
C-C   COc1cc([C](C)C)cc(C(C)(C)C)c1 + [CH3]     3.326
C-H   [CH2]Oc1cc(C(C)(C)C)cc(C(C)(C)C)c1 + [H]  4.219
C-C   COc1c[c]cc(C(C)(C)C)c1 + C[C](C)C         4.252
C-O   C[O] + CC(C)(C)c1c[c]cc(C(C)(C)C)c1       4.403
C-H   [CH2]C(C)(C)c1cc(OC)cc(C(C)(C)C)c1 + [H]  4.450
C-H   COc1cc(C(C)(C)C)[c]c(C(C)(C)C)c1 + [H]    4.805
C-H   COc1[c]c(C(C)(C)C)cc(C(C)(C)C)c1 + [H]    4.840

CSC(C)(O)C#N:

bond  radicals formed         enthalpy of homolysis (eV)
C-S   C[S] + C[C](O)C#N       2.567
C-S   [CH3] + CC(O)([S])C#N   3.336
C-C   CS[C](O)C#N + [CH3]     3.358
C-O   CS[C](C)C#N + [OH]      3.405
C-H   [CH2]SC(C)(O)C#N + [H]  4.158
O-H   CSC(C)([O])C#N + [H]    4.428
C-H   [CH2]C(O)(C#N)SC + [H]  4.487
C-C   CS[C](C)O + [C]#N       4.705

N#CCOc1cccc(Cc2ccco2)c1:

bond  radicals formed                   enthalpy of homolysis (eV)
C-O   [CH2]C#N + [O]c1cccc(Cc2ccco2)c1  2.375
C-H   N#CCOc1cccc([CH]c2ccco2)c1 + [H]  3.409
C-C   N#CCOc1c[c]ccc1 + [CH2]c1ccco1    3.819
C-H   N#C[CH]Oc1cccc(Cc2ccco2)c1 + [H]  3.850
C-C   [CH2]c1cccc(OCC#N)c1 + [c]1ccco1  4.360
C-O   N#CC[O] + [c]1cccc(Cc2ccco2)c1    4.452
C-H   N#CCOc1[c]c(Cc2ccco2)ccc1 + [H]   4.888
C-H   N#CCOc1[c]ccc(Cc2ccco2)c1 + [H]   4.898
C-H   N#CCOc1c[c]cc(Cc2ccco2)c1 + [H]   4.899
C-C   [C]#N + [CH2]Oc1cccc(Cc2ccco2)c1  4.910
C-H   N#CCOc1cc[c]c(Cc2ccco2)c1 + [H]   4.944
C-H   N#CCOc1cccc(Cc2cc[c]o2)c1 + [H]   5.193
C-H   N#CCOc1cccc(Cc2c[c]co2)c1 + [H]   5.195
C-H   N#CCOc1cccc(Cc2[c]cco2)c1 + [H]   5.216